## Proton affinities (calculated, gas phase, 298.15 K, machine-learned potential, ±2 kJ/mol)

### C#CC1CCCC(N)C1

{"ion_formed": "C#CC1CCCC([NH3+])C1", "atom": "N", "proton_affinity_kj_per_mol": 930.6}

### C#CC1CCCC(NC(C)=O)C1

{"ion_formed": "C#CC1CCCC(NC(C)=[OH+])C1", "atom": "O", "proton_affinity_kj_per_mol": 906.2}

### C#CC1CCCC(O)C1

{"ion_formed": "C#CC1CCCC([OH2+])C1", "atom": "O", "proton_affinity_kj_per_mol": 844.1}